**Reaction enthalpies from bond strengths, calculated (isolated molecules, 298.15 K, bond dissociation enthalpies in kcal/mol, ±0.5 kcal/mol)**

CCOC(=O)C=CCOC + Br (hydrogen bromide) -> CBr (bromomethane) + COCC=CC(=O)OC
Broken: C-C in CCOC(=O)C=CCOC 89.6, Br-H in Br (hydrogen bromide) 87.2
Formed: C-Br in CBr (bromomethane) 70.2, C-H in COCC=CC(=O)OC 98.9
ΔH = 176.8 - 169.1 = 7.7 kcal/mol